# Computed reaction energies (isolated molecules, 298.15 K, ±0.7 kcal/mol)

reaction	reaction enthalpy (kcal/mol)
CC(=O)c1cc(C(N)=O)no1 + methanol (CO) → COC(C)(O)c1cc(C(N)=O)no1	-8.7
CC(=O)c1cc(C2CC2)no1 + methylamine (CN) → CN=C(C)c1cc(C2CC2)no1 + water (O)	-1.6
CC(=O)c1cc(C=O)on1 + chlorine (ClCl) → CC(=O)c1noc(C=O)c1Cl + hydrogen chloride (Cl)	-21.2
CC(=O)c1cc(O)on1 + methylamine (CN) → CN=C(C)c1cc(O)on1 + water (O)	-2.7
CC(=O)c1cc(S)on1 + hydrogen ([H][H]) → CC(O)c1cc(S)on1	-14.0
CC(=O)c1ccon1 + hydrogen cyanide (C#N) → CC(O)(C#N)c1ccon1	-7.5